Calculated positions (bohr), relaxed molecules. Atoms in no particular order

Positions:
C1 0.444 4.810 2.023
H2 3.354 -1.066 -1.955
C3 1.624 -2.171 -2.070
H4 0.384 -7.344 -0.877
C5 -0.390 -5.881 0.352
C6 -0.656 -0.509 -2.449
C7 1.373 -3.654 0.385
H8 1.854 5.376 3.376
H9 2.279 1.580 1.058
O10 -1.326 8.503 3.265
H11 1.785 -3.482 -3.651
C12 -1.112 1.674 -1.228
C13 0.608 2.689 0.646
H14 -2.214 -5.325 -0.428
H15 -2.814 2.710 -1.640
N16 -1.595 6.636 1.921
O17 -3.423 6.255 0.552
H18 -2.061 -1.157 -3.788
H19 -0.628 -6.625 2.248
O20 2.516 -3.016 2.260

Bonds of each atom but hydrogen, with their lengths:
C1: H8 2.034, C13 2.534, N16 2.739
C3: H2 2.056, C6 2.847, C7 2.879, H11 2.060
C5: H4 2.062, C7 2.841, H14 2.060, H19 2.051
C6: C3 2.847, C12 2.542, H18 2.046
C7: C3 2.879, C5 2.841, O20 2.287
O10: N16 2.316
C12: C6 2.542, C13 2.739, H15 2.035
C13: C1 2.534, H9 2.047, C12 2.739
N16: C1 2.739, O10 2.316, O17 2.315
O17: N16 2.315
O20: C7 2.287

Double bonds: C1=C13, C6=C12, C7=O20, O10=N16

C6=C12 Z: C3 and C13 on the same side
C13=C1 Z: C12 and N16 on the same side

SMILES: CC(=O)C/C=C\C=C/[N+](=O)[O-]

Atoms in the order of the SMILES: C5, C7, O20, C3, C6, C12, C13, C1, N16, O10, O17


Positions:
C1 4.234 -0.586 -1.407
H2 2.695 -1.723 -2.132
Cl3 5.882 -2.404 0.905
H4 4.696 2.972 0.677
C5 0.681 1.974 0.681
O6 -0.816 -0.179 0.460
H7 -6.730 -1.908 0.968
C8 -4.777 -2.190 0.418
H9 0.097 3.237 2.175
H10 -3.919 -3.688 1.530
C11 -3.350 0.224 0.764
H12 5.565 -0.152 -2.906
O13 -4.229 2.256 1.230
C14 3.275 1.779 -0.191
O15 1.376 3.128 -1.609
H16 -4.685 -2.741 -1.562

Bonds of each atom but hydrogen, with their lengths:
C1: H2 2.046, Cl3 3.371, H12 2.051, C14 2.827
Cl3: C1 3.371
C5: O6 2.632, H9 2.042, C14 2.744, O15 2.657
O6: C5 2.632, C11 2.584
C8: H7 2.048, H10 2.053, C11 2.825, H16 2.057
C11: O6 2.584, C8 2.825, O13 2.262
O13: C11 2.262
C14: C1 2.827, H4 2.048, C5 2.744, O15 2.727
O15: C5 2.657, C14 2.727

Double bond: C11=O13

SMILES: CC(=O)O[C@@H]1O[C@@H]1CCl

Atoms in the order of the SMILES: C8, C11, O13, O6, C5, O15, C14, C1, Cl3


Positions:
H1 -6.630 1.673 -3.103
C2 -1.249 -0.973 -5.334
C3 -2.723 -4.292 1.597
H4 -2.716 -3.232 -0.178
H5 3.412 -3.008 5.768
H6 -2.473 -6.302 1.181
C7 -2.883 3.019 -2.355
C8 2.812 0.494 3.893
H9 -3.531 4.579 -1.198
H10 -0.600 -2.523 -6.495
H11 0.092 4.147 2.264
C12 1.882 3.958 1.264
C13 3.449 -2.274 3.847
H14 -4.524 -4.022 2.543
H15 1.657 -2.996 0.270
H16 3.231 5.257 2.124
H17 5.353 -2.512 3.092
H18 2.109 -5.737 2.160
N19 2.338 1.892 5.780
C20 -4.634 1.383 -3.429
H21 -5.179 -1.891 -5.770
H22 3.415 4.253 -2.465
O23 -0.825 -3.406 3.243
C24 1.606 -3.727 2.205
C25 -0.298 2.687 -2.754
H26 2.416 0.850 7.387
C27 -3.821 -0.620 -4.929
O28 2.770 1.425 1.524
C29 0.496 0.670 -4.248
H30 2.496 0.385 -4.563
C31 1.582 4.444 -1.544
H32 0.972 6.401 -1.780

Bonds of each atom but hydrogen, with their lengths:
C2: H10 2.042, C27 2.628, C29 2.631
C3: H4 2.067, H6 2.068, H14 2.052, O23 2.664
C7: H9 2.047, C20 2.626, C25 2.637
C8: C13 2.841, N19 2.396, O28 2.546
C12: H11 2.059, H16 2.061, O28 2.697, C31 2.865
C13: H5 2.057, C8 2.841, H17 2.062, C24 2.864
N19: C8 2.396, H26 1.917
C20: H1 2.043, C7 2.626, C27 2.631
O23: C3 2.664, C24 2.663
C24: C13 2.864, H15 2.069, H18 2.072, O23 2.663
C25: C7 2.637, C29 2.633, C31 2.844
C27: C2 2.628, C20 2.631, H21 2.041
O28: C8 2.546, C12 2.697
C29: C2 2.631, C25 2.633, H30 2.045
C31: C12 2.865, H22 2.060, C25 2.844, H32 2.063

Double bond: C8=N19
Aromatic bonds: C2:C27, C2:C29, C7:C20, C7:C25, C20:C27, C25:C29

SMILES: COCCC(=N)OCCc1ccccc1

Atoms in the order of the SMILES: C3, O23, C24, C13, C8, N19, O28, C12, C31, C25, C29, C2, C27, C20, C7


Positions:
H1 5.085 -5.194 -4.133
C2 3.443 -2.557 -8.059
C3 2.493 -1.019 -10.214
C4 3.189 -3.472 -1.125
H5 -4.607 5.291 2.714
C6 -3.624 3.789 3.679
H7 1.466 -2.193 -11.564
C8 0.973 -1.534 2.436
H9 0.571 -0.317 -1.330
C10 1.478 -1.636 -0.058
H11 -3.106 1.353 9.591
H12 4.068 -4.763 0.202
O13 -6.007 4.797 9.869
C14 -2.775 1.553 7.591
F15 0.864 0.854 -9.396
H16 1.895 -2.894 3.663
O17 -6.771 6.794 6.377
H18 1.494 -0.659 -5.217
C19 -1.998 2.179 2.415
C20 3.769 -3.717 -3.599
H21 -0.186 -1.532 7.304
N22 -5.718 5.139 7.601
C23 2.794 -2.178 -5.642
H24 4.050 -0.101 -11.208
C25 -3.991 3.446 6.255
H26 -1.709 2.450 0.412
C27 -0.738 0.229 3.692
H28 4.742 -4.065 -8.554
C29 -1.151 -0.042 6.293

Bonds of each atom but hydrogen, with their lengths:
C2: C3 2.813, C23 2.531, H28 2.051
C3: C2 2.813, H7 2.063, F15 2.614, H24 2.063
C4: C10 2.727, H12 2.049, C20 2.553
C6: H5 2.038, C19 2.614, C25 2.625
C8: C10 2.547, H16 2.051, C27 2.759
C10: C4 2.727, C8 2.547, H9 2.045
O13: N22 2.312
C14: H11 2.037, C25 2.617, C29 2.620
F15: C3 2.614
O17: N22 2.312
C19: C6 2.614, H26 2.042, C27 2.650
C20: H1 2.049, C4 2.553, C23 2.737
N22: O13 2.312, O17 2.312, C25 2.768
C23: C2 2.531, H18 2.044, C20 2.737
C25: C6 2.625, C14 2.617, N22 2.768
C27: C8 2.759, C19 2.650, C29 2.647
C29: C14 2.620, H21 2.043, C27 2.647

Double bonds: C2=C23, C4=C20, C8=C10, O17=N22
Aromatic bonds: C6:C19, C6:C25, C14:C25, C14:C29, C19:C27, C27:C29

C8=C10 E: C27 and C4 on opposite sides
C4=C20 Z: C10 and C23 on the same side
C23=C2 E: C20 and C3 on opposite sides

SMILES: O=[N+]([O-])c1ccc(/C=C/C=C\C=C\CF)cc1

Atoms in the order of the SMILES: O17, N22, O13, C25, C14, C29, C27, C8, C10, C4, C20, C23, C2, C3, F15, C19, C6


Positions:
C1 -5.829 -0.316 -2.675
H2 2.065 -0.691 -3.531
H3 1.568 2.835 5.473
H4 -0.674 1.557 -0.098
H5 -0.884 -5.375 -4.033
C6 1.551 -1.404 -1.663
H7 -0.053 4.326 2.945
H8 -1.527 -5.044 0.480
H9 -7.437 0.862 -2.935
H10 3.202 -2.381 -0.911
C11 1.746 3.532 3.546
Si12 -1.199 -3.629 -1.889
N13 0.992 0.656 0.057
O14 4.683 0.377 2.197
H15 3.181 5.001 3.540
C16 -4.020 -1.693 -2.392
C17 2.639 1.390 1.890

Bonds of each atom but hydrogen, with their lengths:
C1: H9 2.010, C16 2.291
C6: H2 2.064, H10 2.061, Si12 3.545, N13 2.741
C11: H3 2.057, H7 2.056, H15 2.054, C17 2.851
Si12: H5 2.783, C6 3.545, H8 2.779, C16 3.458
N13: H4 1.900, C6 2.741, C17 2.571
O14: C17 2.302
C16: C1 2.291, Si12 3.458
C17: C11 2.851, N13 2.571, O14 2.302

Double bond: O14=C17
Triple bond: C1#C16

SMILES: C#C[SiH2]CNC(C)=O

Atoms in the order of the SMILES: C1, C16, Si12, C6, N13, C17, C11, O14


Positions:
H1 -3.651 0.211 -2.097
C2 0.215 0.343 -1.983
H3 -1.053 0.983 2.974
N4 -2.282 1.488 -1.704
Cl5 3.214 2.063 3.013
H6 -0.730 -2.909 0.263
H7 0.458 -0.707 -3.749
H8 1.613 1.853 -1.970
Cl9 0.792 -2.333 5.246
H10 -2.506 2.932 -2.931
H11 2.545 -2.377 -0.012
C12 0.724 -1.444 0.211
C13 0.662 -0.106 2.737

Bonds of each atom but hydrogen, with their lengths:
C2: N4 2.761, H7 2.069, H8 2.058, C12 2.875
N4: H1 1.913, C2 2.761, H10 1.908
Cl5: C13 3.361
Cl9: C13 3.357
C12: C2 2.875, H6 2.065, H11 2.058, C13 2.859
C13: H3 2.045, Cl5 3.361, Cl9 3.357, C12 2.859

SMILES: NCCC(Cl)Cl

Atoms in the order of the SMILES: N4, C2, C12, C13, Cl9, Cl5